Computed positions (Å) and forces (eV/Å, ±0.009), one bond to hydrogen stretched or pressed. Atoms in the order of the SMILES, hydrogens last

molecule	bond	relaxed length (Å)	length (Å)	force on H, away from its neighbour (eV/Å)	energy above the relaxed shape (eV)
N#CC[C@H]1C(=O)OC[C@H]1CF	C10–H18	1.090	1.308	-3.938	0.526
O=N[C@H](CCl)Oc1ccccc1	C11–H19	1.081	1.297	-4.196	0.556
CC(C)(C)[C@](N)(C#N)CB(O)O	C1–H14	1.090	0.960	6.349	0.363

N#CC[C@H]1C(=O)OC[C@H]1CF

19
positions, forces
N -1.482 -2.585 1.875 0.028 0.042 0.011
C -0.815 -1.640 1.853 -0.035 -0.037 0.012
C 0.011 -0.438 1.750 0.016 -0.013 0.012
C -0.453 0.440 0.595 -0.011 0.034 -0.009
C 0.380 1.706 0.501 -0.019 -0.007 -0.016
O 0.885 2.308 1.401 0.015 0.013 0.021
O 0.459 2.096 -0.788 -0.007 -0.026 -0.014
C -0.203 1.152 -1.645 0.023 0.041 0.014
C -0.389 -0.131 -0.824 -0.010 -0.187 0.154
C 0.743 -1.110 -1.036 -0.210 -2.713 1.961
F 1.949 -0.514 -0.686 -0.218 -0.168 -0.017
H 1.051 -0.730 1.615 -0.013 -0.003 -0.001
H -0.048 0.128 2.677 -0.009 0.007 -0.004
H -1.477 0.770 0.790 0.001 -0.002 0.000
H 0.426 1.010 -2.519 0.013 0.002 -0.022
H -1.158 1.579 -1.950 0.013 -0.026 0.009
H -1.314 -0.638 -1.098 0.021 -0.001 -0.001
H 0.600 -2.186 -0.307 0.391 3.213 -2.245
H 0.811 -1.398 -2.086 0.013 -0.170 0.133

O=N[C@H](CCl)Oc1ccccc1

20
positions, forces
O -2.747 0.145 -0.022 0.009 -0.026 -0.008
N -2.513 -1.032 -0.072 -0.014 0.025 0.002
C -1.171 -1.403 0.530 -0.011 -0.044 -0.001
C -1.499 -2.326 1.682 -0.002 0.008 0.003
Cl -0.046 -3.170 2.250 0.004 -0.001 -0.004
O -0.446 -0.333 1.008 0.019 0.023 -0.008
C 0.287 0.416 0.119 0.056 0.058 0.025
C 1.186 1.307 0.698 0.007 0.004 0.021
C 1.971 2.113 -0.112 -0.045 -0.055 0.044
C 1.869 2.032 -1.498 0.029 0.042 -0.277
C 0.970 1.140 -2.064 -0.315 -0.228 -3.719
C 0.169 0.329 -1.262 -0.079 -0.061 -0.247
H -0.653 -1.949 -0.265 -0.007 0.010 0.005
H -1.894 -1.745 2.512 0.000 -0.006 -0.005
H -2.222 -3.072 1.370 0.001 0.001 -0.003
H 1.258 1.348 1.775 -0.008 -0.002 -0.008
H 2.669 2.802 0.342 -0.009 -0.003 -0.026
H 2.481 2.661 -2.128 0.002 -0.006 0.013
H 0.856 1.060 -3.354 0.363 0.258 4.172
H -0.543 -0.336 -1.729 0.002 0.001 0.020

CC(C)(C)[C@](N)(C#N)CB(O)O

27
positions, forces
C -0.763 0.424 2.255 5.068 -2.334 -2.305
C -0.906 0.342 0.732 0.132 -0.050 -0.074
C -1.995 -0.675 0.395 0.005 0.033 -0.011
C -1.319 1.719 0.210 -0.009 -0.023 0.045
C 0.459 -0.096 0.105 -0.034 0.012 -0.001
N 0.885 -1.365 0.692 0.023 -0.020 -0.007
C 1.457 0.970 0.393 0.022 0.030 0.006
N 2.290 1.753 0.582 -0.028 -0.025 -0.007
C 0.405 -0.280 -1.421 0.001 -0.012 0.010
B 1.755 -0.749 -2.131 -0.007 0.011 0.005
O 1.733 -1.679 -3.126 0.009 -0.016 -0.015
O 2.989 -0.274 -1.828 0.012 0.032 0.039
H -0.623 -0.561 2.701 0.089 -0.018 -0.050
H -1.566 0.792 2.630 -5.326 2.444 2.443
H 0.066 1.069 2.550 0.083 -0.048 -0.045
H -1.681 -1.684 0.649 0.004 -0.023 0.004
H -2.265 -0.645 -0.660 -0.002 0.001 0.016
H -2.892 -0.436 0.967 -0.012 -0.004 0.006
H -0.576 2.481 0.446 0.007 0.011 -0.001
H -2.258 2.011 0.681 -0.003 0.008 -0.005
H -1.480 1.713 -0.866 -0.004 0.001 -0.006
H 1.050 -1.268 1.685 -0.005 0.004 -0.007
H 1.761 -1.664 0.280 -0.016 0.004 0.008
H 0.097 0.660 -1.885 -0.004 0.011 -0.008
H -0.382 -1.006 -1.625 0.003 0.001 -0.003
H 0.861 -2.034 -3.290 -0.009 0.001 -0.001
H 3.006 0.428 -1.173 -0.001 -0.029 -0.034